Electron affinities of radicals (calculated, gas phase, 298.15 K, machine-learned potential, ±0.02 eV)

| radical | anion | electron affinity (eV) |
| --- | --- | --- |
| [NH]NC1CCC(C(F)(F)F)CCC1S(=O)(=O)c1nccnn1 | [NH-]NC1CCC(C(F)(F)F)CCC1S(=O)(=O)c1nccnn1 | 1.631 |
| NNC1CCC(C(F)(F)F)CC[C]1S(=O)(=O)c1nccnn1 | NNC1CCC(C(F)(F)F)CC[C-]1S(=O)(=O)c1nccnn1 | 2.693 |
| N[N]C1CCC(C=O)CCC1O | N[N-]C1CCC(C=O)CCC1O | 0.859 |
| NNC1CC[C](C=O)CCC1O | NNC1CC[C-](C=O)CCC1O | 1.707 |
| NNC1CCC(C=O)CCC1[O] | NNC1CCC(C=O)CCC1[O-] | 2.453 |